## Reaction enthalpies from bond strengths (computed, isolated molecules, 298.15 K, bond dissociation enthalpies in kJ/mol, machine-learned potential, ±2 kJ/mol)

CC(=O)Oc1cncc(N(C)C)c1 + S (hydrogen sulfide) -> CC(=O)Oc1cncc(S)c1 + CNC (dimethylamine): ΔH 19 kJ/mol
  broken: C-N in CC(=O)Oc1cncc(N(C)C)c1 399, S-H in S (hydrogen sulfide) 380
  formed: C-S in CC(=O)Oc1cncc(S)c1 367, N-H in CNC (dimethylamine) 393